**Reaction energies (computed, gas phase, 298.15 K, ±0.016 to 0.03 eV)**

reaction: ΔH (eV) | ΔG (eV)
- COCC=CC1CC1C(F)F + C=CC=C (1,3-butadiene) = COCC1CC=CCC1C1CC1C(F)F: -1.802 | -1.136
- COCC=CC1CC1C(F)F + [H][H] (hydrogen) = COCC=CC(C)CC(F)F: -1.590 | -1.249
- ON=CF + [H][H] (hydrogen) = ONCF: -0.815 | -0.446
- CC(=O)Nc1cscc1N(C)C + ClCl (chlorine) = CC(=O)Nc1csc(Cl)c1N(C)C + Cl (hydrogen chloride): -1.071 | -1.066
- CC(=O)Nc1cscc1N(C)C + ClCl (chlorine) = CC(=O)Nc1cscc1N(C)CCl + Cl (hydrogen chloride): -1.406 | -1.384
- CC1CC1C1CO1 + [H][H] (hydrogen) = CCCCC1CO1: -1.473 | -1.156
- CC1CC1C1CO1 + ClCl (chlorine) = CC1C(Cl)C1C1CO1 + Cl (hydrogen chloride): -1.160 | -1.156
- C#CC1C=CC=CC=C1 + C=C (ethylene) = C#CC1C=CC2C=CC1CC2: -1.241 | -0.654
- C#CC1C=CC=CC=C1 + Br (hydrogen bromide) = C#CC1C=CCC(Br)C=C1: -0.187 | 0.269
- CCOCCl + ClCl (chlorine) = ClCCOCCl + Cl (hydrogen chloride): -1.160 | -1.132
- CCOCCl + C (methane) = CC (ethane) + COCCl: 0.254 | 0.225